Conformers, computed (gas phase, atoms numbered as in the SMILES, hydrogens last, ±0.004 eV)

**C#CCc1ccc(CC=C)o1**

conformer	shape	ΔE (eV)
1	C2-C3-C4-C5 2°; C6-C7-C8-C9 16°; C7-C8-C9-C10 -117°	0.000
2	C2-C3-C4-C5 0°; C6-C7-C8-C9 -104°; C7-C8-C9-C10 6°	0.005
3	C2-C3-C4-C5 -3°; C6-C7-C8-C9 111°; C7-C8-C9-C10 -122°	0.015
4	C2-C3-C4-C5 116°; C6-C7-C8-C9 113°; C7-C8-C9-C10 -124°	0.047

**Cc1[nH]nnc1OCN(CN)CSc1ncccc1NOC(N)=O**

conformer	shape	ΔE (eV)
1	N5-C6-O7-C8 30°; C6-O7-C8-N9 -102°; O7-C8-N9-C10 78°; C8-N9-C10-N11 54°; N9-C10-N11-H33 130°	0.000
2	N5-C6-O7-C8 0°; C6-O7-C8-N9 -180°; O7-C8-N9-C10 -70°; C8-N9-C10-N11 -63°; N9-C10-N11-H33 168°	0.016
3	N5-C6-O7-C8 -24°; C6-O7-C8-N9 -67°; O7-C8-N9-C10 137°; C8-N9-C10-N11 74°; N9-C10-N11-H33 -58°	0.020
4	N5-C6-O7-C8 -14°; C6-O7-C8-N9 110°; O7-C8-N9-C10 -69°; C8-N9-C10-N11 -64°; N9-C10-N11-H33 67°	0.068
5	N5-C6-O7-C8 -18°; C6-O7-C8-N9 -69°; O7-C8-N9-C10 -84°; C8-N9-C10-N11 157°; N9-C10-N11-H33 168°	0.078

**CC(=O)NCN(C)C(=O)CB(O)O**

conformer	shape	ΔE (eV)
1	C1-C2-N4-C5 -174°; C2-N4-C5-N6 79°; N4-C5-N6-C7 -106°; C5-N6-C8-O9 -3°; N6-C8-C10-B11 -165°; hydrogen bond O13-H···O9 1.80 Å	0.000
2	C1-C2-N4-C5 174°; C2-N4-C5-N6 -77°; N4-C5-N6-C7 103°; C5-N6-C8-O9 -3°; N6-C8-C10-B11 -171°; hydrogen bond O12-H···O9 1.79 Å	0.014
3	C1-C2-N4-C5 174°; C2-N4-C5-N6 -114°; N4-C5-N6-C7 -85°; C5-N6-C8-O9 -166°; N6-C8-C10-B11 -113°; hydrogen bond O12-H···O9 2.06 Å; hydrogen bond O13-H···O3 2.09 Å	0.133
4	C1-C2-N4-C5 170°; C2-N4-C5-N6 -55°; N4-C5-N6-C7 117°; C5-N6-C8-O9 -6°; N6-C8-C10-B11 -81°; hydrogen bond O12-H···O3 2.04 Å	0.274

**N=C(CS)c1ccccc1**

conformer	shape	ΔE (eV)
1	N1-C2-C3-S4 -90°; C2-C3-S4-H14 57°; N1-C2-C5-C6 -31°	0.000
2	N1-C2-C3-S4 -109°; C2-C3-S4-H14 61°; N1-C2-C5-C6 36°	0.005
3	N1-C2-C3-S4 -115°; C2-C3-S4-H14 -66°; N1-C2-C5-C6 -143°	0.012
4	N1-C2-C3-S4 -125°; C2-C3-S4-H14 160°; N1-C2-C5-C6 30°	0.075
5	N1-C2-C3-S4 -89°; C2-C3-S4-H14 -165°; N1-C2-C5-C6 -30°	0.086

**C[C@]12NCC[C@@H]1CNC[C@H]2Cl**

conformer	shape	ΔE (eV)
1	C1 on C2 axial; N3 on C2 equatorial; C5 on C6 equatorial; Cl11 on C10 axial	0.000
2	C1 on C2 axial; N3 on C2 equatorial; C5 on C6 equatorial; Cl11 on C10 axial	0.107
3	C1 on C2 axial; N3 on C2 equatorial; C5 on C6 equatorial; Cl11 on C10 axial	0.208
4	differs in other angles	0.241

**C[C@]12NCC[C@@H]1CNC[C@@H]2Cl**

conformer	shape	ΔE (eV)
1	C1 on C2 axial; N3 on C2 equatorial; C5 on C6 equatorial; Cl11 on C10 equatorial	0.000
2	differs in other angles	0.267